**Computed bonds broken and formed (isolated molecules, 298.15 K, bond dissociation enthalpies in kJ/mol, machine-learned potential, ±3 kJ/mol)**

FC(F)(F)c1cc(Br)nc(C(F)(F)F)c1 + ClCl → FC(F)(F)c1cc(C(F)(F)F)c(Cl)c(Br)n1 + Cl: ΔH -97.4 kJ/mol
  broken: C-H in FC(F)(F)c1cc(Br)nc(C(F)(F)F)c1 487.2, Cl-Cl in ClCl 242.0
  formed: C-Cl in FC(F)(F)c1cc(C(F)(F)F)c(Cl)c(Br)n1 395.5, H-Cl in Cl 431.1

FC(F)(F)c1cc(Cl)cc(S)n1 + C → CC(F)(F)F + Sc1cc(Cl)ccn1: ΔH -13.3 kJ/mol
  broken: C-C in FC(F)(F)c1cc(Cl)cc(S)n1 431.6, C-H in C 438.0
  formed: C-C in CC(F)(F)F 430.4, C-H in Sc1cc(Cl)ccn1 452.5